# Conformers (calculated, isolated molecules, atoms numbered as in the SMILES, hydrogens last, ±0.4 kJ/mol)

## C[S@](=O)/N=C\C=C/Oc1ccccc1

conformer	shape	ΔE (kJ/mol)
1	C1-S2-N4-C5 131°; N4-C5-C6-C7 -180°; C6-C7-O8-C9 -160°; C7-O8-C9-C10 35°	0.00
2	C1-S2-N4-C5 132°; N4-C5-C6-C7 177°; C6-C7-O8-C9 159°; C7-O8-C9-C10 149°	0.05
3	C1-S2-N4-C5 135°; N4-C5-C6-C7 175°; C6-C7-O8-C9 161°; C7-O8-C9-C10 149°	0.14

## C[S@](=O)/N=C\C=C\Oc1ccccc1

conformer	shape	ΔE (kJ/mol)
1	C1-S2-N4-C5 134°; N4-C5-C6-C7 179°; C6-C7-O8-C9 0°; C7-O8-C9-C10 97°	0.00
2	C1-S2-N4-C5 134°; N4-C5-C6-C7 178°; C6-C7-O8-C9 1°; C7-O8-C9-C10 88°	0.10
3	C1-S2-N4-C5 134°; N4-C5-C6-C7 177°; C6-C7-O8-C9 -165°; C7-O8-C9-C10 -145°	1.69
4	C1-S2-N4-C5 -103°; N4-C5-C6-C7 178°; C6-C7-O8-C9 -1°; C7-O8-C9-C10 -86°	16.35
5	C1-S2-N4-C5 -109°; N4-C5-C6-C7 178°; C6-C7-O8-C9 -163°; C7-O8-C9-C10 -144°	17.93

## NC(=O)/C=C/C=C/CC(=O)O

conformer	shape	ΔE (kJ/mol)
1	H12-N1-C2-O3 -7°; N1-C2-C4-C5 -178°; C4-C5-C6-C7 180°; C6-C7-C8-C9 -129°; C7-C8-C9-O10 -10°	0.00
2	H12-N1-C2-O3 158°; N1-C2-C4-C5 -19°; C4-C5-C6-C7 180°; C6-C7-C8-C9 -129°; C7-C8-C9-O10 -11°	4.63
3	H12-N1-C2-O3 174°; N1-C2-C4-C5 180°; C4-C5-C6-C7 -180°; C6-C7-C8-C9 2°; C7-C8-C9-O10 24°	5.07
4	H12-N1-C2-O3 -10°; N1-C2-C4-C5 16°; C4-C5-C6-C7 179°; C6-C7-C8-C9 -132°; C7-C8-C9-O10 -15°	5.31

## NC(=O)/C=C/C=C\CC(=O)O

conformer	shape	ΔE (kJ/mol)
1	H12-N1-C2-O3 174°; N1-C2-C4-C5 180°; C4-C5-C6-C7 -180°; C6-C7-C8-C9 -146°; C7-C8-C9-O10 -9°	0.00
2	H12-N1-C2-O3 161°; N1-C2-C4-C5 -20°; C4-C5-C6-C7 -174°; C6-C7-C8-C9 74°; C7-C8-C9-O10 -98°	3.00
3	H12-N1-C2-O3 -169°; N1-C2-C4-C5 -177°; C4-C5-C6-C7 -179°; C6-C7-C8-C9 118°; C7-C8-C9-O10 -120°	3.37
4	H12-N1-C2-O3 10°; N1-C2-C4-C5 -21°; C4-C5-C6-C7 178°; C6-C7-C8-C9 143°; C7-C8-C9-O10 10°	7.82

## NC(=O)/C=C\C=C/CC(=O)O

conformer	shape	ΔE (kJ/mol)
1	H12-N1-C2-O3 -174°; N1-C2-C4-C5 -178°; C4-C5-C6-C7 -179°; C6-C7-C8-C9 -84°; C7-C8-C9-O10 103°	0.00
2	H12-N1-C2-O3 7°; N1-C2-C4-C5 174°; C4-C5-C6-C7 179°; C6-C7-C8-C9 148°; C7-C8-C9-O10 9°	0.62
3	H12-N1-C2-O3 176°; N1-C2-C4-C5 -179°; C4-C5-C6-C7 179°; C6-C7-C8-C9 108°; C7-C8-C9-O10 -117°	0.79
4	H12-N1-C2-O3 -3°; N1-C2-C4-C5 -178°; C4-C5-C6-C7 -178°; C6-C7-C8-C9 -124°; C7-C8-C9-O10 -66°	2.46
5	H12-N1-C2-O3 -163°; N1-C2-C4-C5 40°; C4-C5-C6-C7 -173°; C6-C7-C8-C9 139°; C7-C8-C9-O10 11°	6.97

## NC(=O)/C=C\C=C\CC(=O)O

conformer	shape	ΔE (kJ/mol)
1	H12-N1-C2-O3 6°; N1-C2-C4-C5 178°; C4-C5-C6-C7 180°; C6-C7-C8-C9 -131°; C7-C8-C9-O10 -12°	0.00
2	H12-N1-C2-O3 -7°; N1-C2-C4-C5 -178°; C4-C5-C6-C7 -179°; C6-C7-C8-C9 121°; C7-C8-C9-O10 -127°	2.56
3	H12-N1-C2-O3 -159°; N1-C2-C4-C5 39°; C4-C5-C6-C7 -175°; C6-C7-C8-C9 -125°; C7-C8-C9-O10 -4°	9.70